## Conformers of CC(C)[C@@H]1CNC[C@H]1F, computed (gas phase, atoms numbered as in the SMILES, hydrogens last, ±0.004 eV)

conformer  shape              relative energy (eV)
1          C1-C2-C4-C5 -177°  0.000
2          C1-C2-C4-C5 63°    0.032
3          C1-C2-C4-C5 53°    0.115